Vibrations, calculated (isolated molecules, harmonic)

**NC(=O)[C@@H]1CCC[C@H](Br)c2nnncc21, C9H11BrN4O**

Vibrational wavenumbers, cm⁻¹: 46, 72, 77, 101, 112, 159, 206, 250, 294, 307, 326, 363, 373, 401, 433, 458, 491, 545, 594, 601, 630, 651, 699, 729, 764, 828, 834, 840, 864, 934, 949, 969, 982, 1009, 1062, 1083, 1107, 1136, 1143, 1174, 1199, 1224, 1250, 1267, 1279, 1305, 1309, 1360, 1363, 1382, 1391, 1409, 1414, 1423, 1474, 1484, 1501, 1572, 1594, 1632, 1772, 3016, 3017, 3038, 3055, 3087, 3104, 3109, 3135, 3174, 3589, 3716
Zero-point energy: 534 kJ/mol
Entropy at 298.15 K (vibrations below 60 cm^-1 counted as 60): 482.4 J/(mol K)
Rotational constants (GHz): 0.578, 0.471, 0.375

**NC(=O)[C@@H]1CCC[C@@H]([C@H](O)Br)C1, C8H14BrNO2**

Vibrational wavenumbers, cm⁻¹: 30, 41, 69, 112, 169, 190, 234, 274, 305, 307, 322, 358, 386, 412, 430, 485, 513, 562, 595, 641, 704, 745, 802, 833, 863, 914, 919, 934, 994, 1034, 1063, 1071, 1096, 1117, 1122, 1148, 1169, 1202, 1229, 1263, 1275, 1298, 1305, 1326, 1339, 1359, 1371, 1381, 1387, 1391, 1431, 1456, 1490, 1493, 1502, 1513, 1631, 1768, 3015, 3023, 3039, 3044, 3050, 3060, 3081, 3098, 3105, 3106, 3109, 3594, 3730, 3828
Zero-point energy: 582 kJ/mol
Entropy at 298.15 K (vibrations below 60 cm^-1 counted as 60): 468.5 J/(mol K)
Rotational constants (GHz): 0.928, 0.468, 0.335

**NC(=O)[C@@H]1CCC[C@H]([C@@H](O)Br)C1, C8H14BrNO2**

Vibrational wavenumbers, cm⁻¹: 20, 47, 89, 99, 124, 147, 191, 244, 265, 286, 312, 326, 375, 406, 414, 471, 522, 540, 594, 641, 677, 766, 803, 851, 888, 900, 941, 964, 983, 1061, 1075, 1090, 1097, 1118, 1122, 1144, 1159, 1194, 1243, 1260, 1280, 1296, 1308, 1320, 1335, 1355, 1377, 1378, 1386, 1396, 1435, 1445, 1491, 1494, 1497, 1512, 1626, 1763, 3013, 3014, 3022, 3029, 3038, 3040, 3075, 3080, 3090, 3097, 3113, 3610, 3756, 3832
Zero-point energy: 580 kJ/mol
Entropy at 298.15 K (vibrations below 60 cm^-1 counted as 60): 478.6 J/(mol K)
Rotational constants (GHz): 0.996, 0.367, 0.287